Computed effects of one substituent (gas phase, 298.15 K, machine-learned potential, ±0.019 eV):

Bond dissociation enthalpy

substituent	molecule	product	bond dissociation enthalpy (eV)
methoxy	COCC(=O)CSC	CO[CH]C(=O)CSC + [H]	3.648
cyano	CSCC(=O)CC#N	CSCC(=O)[CH]C#N + [H]	3.871
acetyl	CSCC(=O)CC(C)=O	CSCC(=O)[CH]C(C)=O + [H]	3.970
dimethoxyphosphoryl	COP(=O)(CC(=O)CSC)OC	COP(=O)([CH]C(=O)CSC)OC + [H]	4.226
methylsulfonyl	CSCC(=O)CS(C)(=O)=O	CSCC(=O)[CH]S(C)(=O)=O + [H]	4.295

Deprotonation enthalpy

substituent	molecule	product	deprotonation enthalpy (eV)
chloro	O=C(Cl)CO	O=C(Cl)[CH-]O	15.176
acetoxy	CC(=O)OC(=O)CO	CC(=O)OC(=O)[CH-]O	15.223
hydroxymethyl	O=C(CO)CO	O=C([CH-]O)CO	15.323
mercapto	O=C(S)CO	O=C(S)[CH-]O	15.421
methyl	CC(=O)CO	CC(=O)[CH-]O	15.745